Heats of reaction (calculated, isolated molecules, 298.15 K, machine-learned potential, ±3 kJ/mol)

{"reaction": "CC(=O)C1CC(C#N)OC1=O + water (O) -> CC(O)(O)C1CC(C#N)OC1=O", "type": "hydration of the carbonyl group", "heat_of_reaction_kj_per_mol": -36.3}
{"reaction": "CC(=O)C1CC(C#N)OC1=O + methane (C) -> ethane (CC) + N#CC1CC(C=O)C(=O)O1", "type": "exchange of groups with methane", "heat_of_reaction_kj_per_mol": 48.4}
{"reaction": "CC(=O)C1CC(C#N)OC1=O + hydroxylamine (NO) -> CC(=NO)C1CC(C#N)OC1=O + water (O)", "type": "oxime formation", "heat_of_reaction_kj_per_mol": -43.6}
{"reaction": "CC(=O)C1CC(C#N)OC1=O + chlorine (ClCl) -> N#CC1CC(C(=O)CCl)C(=O)O1 + hydrogen chloride (Cl)", "type": "chlorination of a saturated carbon", "heat_of_reaction_kj_per_mol": -100.5}
{"reaction": "CC(=O)C1CC(C#N)OC1=O + methylamine (CN) -> CN=C(C)C1CC(C#N)OC1=O + water (O)", "type": "imine formation with methylamine", "heat_of_reaction_kj_per_mol": -6.5}
{"reaction": "CC(=O)C1CC(C#N)OC1=O + hydrogen cyanide (C#N) -> CC(O)(C#N)C1CC(C#N)OC1=O", "type": "addition of hydrogen cyanide to the carbonyl group", "heat_of_reaction_kj_per_mol": -49.0}
{"reaction": "CC(=O)C1CC(C#N)OC1=O + methane (C) -> hydrogen cyanide (C#N) + CC(=O)C1CC(C)OC1=O", "type": "exchange of groups with methane", "heat_of_reaction_kj_per_mol": 1.2}
{"reaction": "CC(=O)C1CC(C#N)OC1=O + hydrogen ([H][H]) -> CC(O)C1CC(C#N)OC1=O", "type": "hydrogenation of the C=O bond", "heat_of_reaction_kj_per_mol": -69.4}
{"reaction": "CN(CC(N)=O)N=O + methane (C) -> CCN(C)N=O + formamide (NC=O)", "type": "exchange of groups with methane", "heat_of_reaction_kj_per_mol": 35.5}
{"reaction": "CN(CC(N)=O)N=O + chlorine (ClCl) -> NC(=O)CN(CCl)N=O + hydrogen chloride (Cl)", "type": "chlorination of a saturated carbon", "heat_of_reaction_kj_per_mol": -114.6}
{"reaction": "CN(CC(N)=O)N=O + water (O) -> CN(CC(=O)O)N=O + ammonia (N)", "type": "hydrolysis of the C(=O)-N bond", "heat_of_reaction_kj_per_mol": 14.8}
{"reaction": "CN(CC(N)=O)N=O + chlorine (ClCl) -> CN(N=O)C(Cl)C(N)=O + hydrogen chloride (Cl)", "type": "chlorination of a saturated carbon", "heat_of_reaction_kj_per_mol": -106.3}
{"reaction": "CN(CC(N)=O)N=O + methane (C) -> acetamide (CC(N)=O) + CN(C)N=O", "type": "exchange of groups with methane", "heat_of_reaction_kj_per_mol": 18.5}
{"reaction": "C#Cc1cnc(-c2ccccc2)cn1 + hydrogen ([H][H]) -> C=Cc1cnc(-c2ccccc2)cn1", "type": "hydrogenation of the C#C bond to C=C", "heat_of_reaction_kj_per_mol": -185.6}
{"reaction": "C#Cc1cnc(-c2ccccc2)cn1 + nitric acid (O[N+](=O)[O-]) -> C#Cc1ncc(-c2ccccc2)nc1[N+](=O)[O-] + water (O)", "type": "nitration of the aromatic ring with nitric acid", "heat_of_reaction_kj_per_mol": -97.9}
{"reaction": "C#Cc1cnc(-c2ccccc2)cn1 + chlorine (ClCl) -> C#Cc1cnc(-c2cccc(Cl)c2)cn1 + hydrogen chloride (Cl)", "type": "chlorination of the aromatic ring", "heat_of_reaction_kj_per_mol": -121.9}
{"reaction": "C#Cc1cnc(-c2ccccc2)cn1 + nitric acid (O[N+](=O)[O-]) -> C#Cc1cnc(-c2ccc([N+](=O)[O-])cc2)cn1 + water (O)", "type": "nitration of the aromatic ring with nitric acid", "heat_of_reaction_kj_per_mol": -125.1}
{"reaction": "C#Cc1cnc(-c2ccccc2)cn1 + chlorine (ClCl) -> C#Cc1cnc(-c2ccc(Cl)cc2)cn1 + hydrogen chloride (Cl)", "type": "chlorination of the aromatic ring", "heat_of_reaction_kj_per_mol": -122.6}
{"reaction": "CC1CCC(C(C)(C)C)C1 + chlorine (ClCl) -> CC1CCC(C(C)(C)C)C1Cl + hydrogen chloride (Cl)", "type": "chlorination of a saturated carbon", "heat_of_reaction_kj_per_mol": -134.1}
{"reaction": "CC1CCC(C(C)(C)C)C1 + methane (C) -> isobutane (CC(C)C) + CC1CCC(C)C1", "type": "exchange of groups with methane", "heat_of_reaction_kj_per_mol": 16.2}
{"reaction": "CC1CCC(C(C)(C)C)C1 + chlorine (ClCl) -> CC(C)(C)C1CCC(CCl)C1 + hydrogen chloride (Cl)", "type": "chlorination of a saturated carbon", "heat_of_reaction_kj_per_mol": -121.1}